Isomers, calculated (gas phase, 298.15 K):

C13H12N2O (±0.3 kcal/mol):

isomer: relative enthalpy (kcal/mol)
CC(=O)C/N=C/C=C/c1ccc(C#N)cc1: 0.0
CC(=O)C/N=C/C=C\c1ccc(C#N)cc1: 2.4
CC(=O)C/N=C\C=C\c1ccc(C#N)cc1: 3.1
CC(=O)C/N=C\C=C/c1ccc(C#N)cc1: 5.8

C11H9F3O (±0.2 kcal/mol):

C=Cc1cccc(/C=C\OC(F)(F)F)c1: 0.0
C=Cc1cccc(/C=C/OC(F)(F)F)c1: 0.3

C8H10F3NO2 (±0.6 kcal/mol):

NC(=O)[C@@H]1C[C@@H](C(F)(F)F)CCC1=O: 0.0
CC(=O)NC/C=C/C(=O)CC(F)(F)F: 26.0
N#C[C@@](O)(COC(F)(F)F)C1CCC1: 51.5
O=C(CC(F)(F)F)O/N=C/C1CCC1: 74.6

C8H10O3 (±0.5 kcal/mol):

CCC(=O)OCc1ccco1: 0.0
CC#CCC(=O)OC(=O)CC: 16.4
C#CCCC(=O)OC(=O)CC: 19.4
C#CCC(=O)OC(=O)CCC: 21.3
C#CCCOC(=O)CC(C)=O: 27.1
C#CCOC(=O)CCC(C)=O: 27.5
C#CC[C@@H](C)OC(=O)CC=O: 30.6
CC#CCC(=O)OC[C@@H]1CO1: 54.6

C10H12N2O2 (±0.2 kcal/mol):

NCC(=O)/C=C(\O)c1ccc(N)cc1: 0.0
NCC(=O)/C=C(/O)c1ccc(N)cc1: 13.3

C11H13NOS (±0.6 kcal/mol):

O=C(Nc1ccccc1)[C@@H]1CCCS1: 0.0
NC(=O)[C@@H]1CCC=C[C@H]1c1cccs1: 10.4
CC(=O)NCC(=S)Cc1ccccc1: 13.0
O=C1C[C@@H](c2ccccc2)CCN1S: 14.8
O=C(NCS)c1cccc(C2CC2)c1: 23.1
CSC[C@@H](CO)c1ccc(C#N)cc1: 23.5
O=C(NCC1CC1)c1cccc(S)c1: 24.9
CS/C=C/C(=O)Cc1ccc(N)cc1: 25.2
c1ccc(O[C@@H]2N[C@@H]3SCC[C@@H]32)cc1: 37.0
O=C(CC1CCC1)/N=C/c1cccs1: 41.8
C[S@@](=O)C1=CCC[C@@H]1c1ccncc1: 45.8
C[S@@](=O)/C=C/[C@@H]1C[C@H]1c1ccncc1: 66.1